Conformers, calculated (gas phase, atoms numbered as in the SMILES, hydrogens last, from a machine-learned potential, ±0.4 kJ/mol)

CC[C@@]12CCC[C@@]13CC[C@@H]3[C@H]([Si](C)(C)C)COC2

{"conformer": "1", "shape": "C1-C2-C3-C4 57°; C10-C11-Si12-C13 -60°", "delta_e_kj_per_mol": 0.00}
{"conformer": "2", "shape": "C1-C2-C3-C4 175°; C10-C11-Si12-C13 63°", "delta_e_kj_per_mol": 7.93}
{"conformer": "3", "shape": "C1-C2-C3-C4 -32°; C10-C11-Si12-C13 179°", "delta_e_kj_per_mol": 10.45}

CC[C@@]12CCC[C@@]13CC[C@H]3[C@H]([Si](C)(C)C)COC2

{"conformer": "1", "shape": "C1-C2-C3-C4 69°; C10-C11-Si12-C13 -75°", "delta_e_kj_per_mol": 0.00}
{"conformer": "2", "shape": "C1-C2-C3-C4 -46°; C10-C11-Si12-C13 45°", "delta_e_kj_per_mol": 7.19}
{"conformer": "3", "shape": "C1-C2-C3-C4 -45°; C10-C11-Si12-C13 -51°", "delta_e_kj_per_mol": 16.10}
{"conformer": "4", "shape": "C1-C2-C3-C4 163°; C10-C11-Si12-C13 166°", "delta_e_kj_per_mol": 20.07}
{"conformer": "5", "shape": "C1-C2-C3-C4 71°; C10-C11-Si12-C13 63°", "delta_e_kj_per_mol": 25.03}

N[C@@H](C(=O)NCC=O)c1ccc([N+](=O)[O-])cc1

{"conformer": "1", "shape": "H18-N1-C2-C3 -172°; N1-C2-C3-O4 -159°; C2-C3-N5-C6 176°; C3-N5-C6-C7 178°; N5-C6-C7-O8 0°", "delta_e_kj_per_mol": 0.00}
{"conformer": "2", "shape": "H18-N1-C2-C3 68°; N1-C2-C3-O4 -154°; C2-C3-N5-C6 -168°; C3-N5-C6-C7 83°; N5-C6-C7-O8 3°", "delta_e_kj_per_mol": 1.87}
{"conformer": "3", "shape": "H18-N1-C2-C3 36°; N1-C2-C3-O4 -32°; C2-C3-N5-C6 179°; C3-N5-C6-C7 175°; N5-C6-C7-O8 0°", "delta_e_kj_per_mol": 3.19}
{"conformer": "4", "shape": "H18-N1-C2-C3 -83°; N1-C2-C3-O4 164°; C2-C3-N5-C6 165°; C3-N5-C6-C7 -72°; N5-C6-C7-O8 -4°; hydrogen bond N5-H···N1 2.13 Å", "delta_e_kj_per_mol": 4.78}
{"conformer": "5", "shape": "H18-N1-C2-C3 159°; N1-C2-C3-O4 168°; C2-C3-N5-C6 -178°; C3-N5-C6-C7 -171°; N5-C6-C7-O8 -1°", "delta_e_kj_per_mol": 6.93}

C=C[C@@H]1CCC[C@@H](Cc2ccccc2)C1

{"conformer": "1", "shape": "C1-C2-C3-C4 137°; C6-C7-C8-C9 -173°; C7-C8-C9-C10 69°; C2 on C3 axial; C8 on C7 equatorial", "delta_e_kj_per_mol": 0.00}
{"conformer": "2", "shape": "C1-C2-C3-C4 -119°; C6-C7-C8-C9 -174°; C7-C8-C9-C10 75°; C2 on C3 equatorial; C8 on C7 axial", "delta_e_kj_per_mol": 0.90}
{"conformer": "3", "shape": "C1-C2-C3-C4 -119°; C6-C7-C8-C9 -64°; C7-C8-C9-C10 -73°; C2 on C3 equatorial; C8 on C7 axial", "delta_e_kj_per_mol": 1.28}
{"conformer": "4", "shape": "C1-C2-C3-C4 -119°; C6-C7-C8-C9 -62°; C7-C8-C9-C10 106°; C2 on C3 axial; C8 on C7 equatorial", "delta_e_kj_per_mol": 2.10}
{"conformer": "5", "shape": "C1-C2-C3-C4 135°; C6-C7-C8-C9 -63°; C7-C8-C9-C10 106°; C2 on C3 axial; C8 on C7 equatorial", "delta_e_kj_per_mol": 2.14}

C=C[C@@H]1CCC[C@H](Cc2ccccc2)C1

{"conformer": "1", "shape": "C1-C2-C3-C4 -119°; C6-C7-C8-C9 63°; C7-C8-C9-C10 74°; C2 on C3 equatorial; C8 on C7 equatorial", "delta_e_kj_per_mol": 0.00}
{"conformer": "2", "shape": "C1-C2-C3-C4 -119°; C6-C7-C8-C9 173°; C7-C8-C9-C10 104°; C2 on C3 equatorial; C8 on C7 equatorial", "delta_e_kj_per_mol": 0.13}
{"conformer": "3", "shape": "C1-C2-C3-C4 2°; C6-C7-C8-C9 173°; C7-C8-C9-C10 104°; C2 on C3 equatorial; C8 on C7 equatorial", "delta_e_kj_per_mol": 1.13}
{"conformer": "4", "shape": "C1-C2-C3-C4 122°; C6-C7-C8-C9 64°; C7-C8-C9-C10 74°; C2 on C3 equatorial; C8 on C7 equatorial", "delta_e_kj_per_mol": 1.45}
{"conformer": "5", "shape": "C1-C2-C3-C4 2°; C6-C7-C8-C9 64°; C7-C8-C9-C10 74°; C2 on C3 equatorial; C8 on C7 equatorial", "delta_e_kj_per_mol": 1.56}

CN(C)c1cnc(CN)nc1

{"conformer": "1", "shape": "C1-N2-C4-C5 162°; N6-C7-C8-N9 147°; C7-C8-N9-H21 50°", "delta_e_kj_per_mol": 0.00}
{"conformer": "2", "shape": "C1-N2-C4-C5 -161°; N6-C7-C8-N9 35°; C7-C8-N9-H21 -47°", "delta_e_kj_per_mol": 3.03}